# Conformers of C=C[C@H](C)C[C@H](C=C)S(C)(=O)=O, computed (gas phase, atoms numbered as in the SMILES, hydrogens last, from a machine-learned potential, ±0.004 eV)

conformer	shape	ΔE (eV)
1	C1-C2-C3-C4 -119°; C2-C3-C5-C6 -62°; C3-C5-C6-C7 -67°; C5-C6-C7-C8 123°; C5-C6-S9-C10 -176°	0.000
2	C1-C2-C3-C4 -120°; C2-C3-C5-C6 -62°; C3-C5-C6-C7 -73°; C5-C6-C7-C8 -11°; C5-C6-S9-C10 65°	0.062
3	C1-C2-C3-C4 -119°; C2-C3-C5-C6 -61°; C3-C5-C6-C7 -64°; C5-C6-C7-C8 -57°; C5-C6-S9-C10 179°	0.096
4	C1-C2-C3-C4 -123°; C2-C3-C5-C6 -64°; C3-C5-C6-C7 -64°; C5-C6-C7-C8 130°; C5-C6-S9-C10 -61°	0.100
5	C1-C2-C3-C4 -113°; C2-C3-C5-C6 -69°; C3-C5-C6-C7 67°; C5-C6-C7-C8 116°; C5-C6-S9-C10 -162°	0.125